Computed heats of reaction (gas phase, 298.15 K, from a machine-learned potential, ±0.02 eV)

reaction: ΔH (eV)
- CCOc1ncccn1 + nitric acid, O[N+](=O)[O-] ⇌ CCOc1nccc([N+](=O)[O-])n1 + water, O: -1.185
- CCOc1ncccn1 + chlorine, ClCl ⇌ ClCCOc1ncccn1 + hydrogen chloride, Cl: -1.169
- CC(Br)C#N ⇌ acrylonitrile, C=CC#N + hydrogen bromide, Br: 0.588
- CC(Br)C#N + hydrogen chloride, Cl ⇌ CC(Cl)C#N + hydrogen bromide, Br: 0.103